Computed interaction energies (gas phase, molecules kept rigid in the shapes that they have in contact, zero with the same shapes far apart, ±0.4 kJ/mol)

**O[C@@H]1C=CCC1 and dimethylamine (CNC), H···N**

distance (Å)  interaction energy (kJ/mol)
1.48          -13.5
1.68          -33.5
1.88          -37.8
2.08          -35.5
2.28          -30.8
2.58          -23.3
2.88          -17.1
3.38          -10.0
3.88          -6.0
4.88          -2.5
5.88          -1.1
7.88          -0.4

**dimethyl disulfide (CSSC) and cyclopentadiene (C1=CCC=C1), S···H**

distance (Å)  interaction energy (kJ/mol)
2.57          -7.5
2.77          -14.8
2.97          -16.5
3.17          -15.6
3.37          -13.7
3.67          -10.5
3.97          -7.8
4.47          -4.7
4.97          -2.8
5.97          -1.1
6.97          -0.6
8.97          -0.2

**CC([SiH3])=C=O and OC=O, Si···O**

distance (Å)  interaction energy (kJ/mol)
2.87          -10.5
3.07          -25.2
3.27          -28.6
3.47          -26.9
3.67          -23.3
3.97          -17.6
4.27          -12.8
4.77          -7.5
5.27          -4.4
6.27          -1.7
7.27          -0.7
9.27          -0.2

**N#C[C@@H]1CS1 and acetic acid (CC(=O)O), N···H**

distance (Å)  interaction energy (kJ/mol)
1.53          -15.7
1.73          -35.4
1.93          -39.8
2.13          -37.6
2.33          -33.0
2.63          -25.6
2.93          -19.4
3.43          -12.3
3.93          -8.0
4.93          -3.8
5.93          -2.0
7.93          -0.8

**CC#CP(C)C and fluoroform (FC(F)F), P···C**

distance (Å)  interaction energy (kJ/mol)
3.37          -11.1
3.57          -17.1
3.77          -18.5
3.97          -17.7
4.17          -15.9
4.47          -12.9
4.77          -10.1
5.27          -6.5
5.77          -4.2
6.77          -1.9
7.77          -1.0
9.77          -0.3

**C=NCC#N and ethane (CC), C···C**

distance (Å)  interaction energy (kJ/mol)
3.17          -4.1
3.37          -8.0
3.57          -8.9
3.77          -8.4
3.97          -7.3
4.27          -5.5
4.57          -4.0
5.07          -2.3
5.57          -1.3
6.57          -0.5
7.57          -0.3
9.57          -0.1